## Conformers of C[C@@H](N1CCCCC[C@H](NO)[C@@H]1Cl)[C@@]1(C)OCCCO[C@@H]1F (calculated, isolated molecules, atoms numbered as in the SMILES, hydrogens last, ±0.1 kcal/mol)

conformer: shape | relative energy (kcal/mol)
1: C1-C2-N3-C4 51°; C8-C9-N10-O11 177°; C9-N10-O11-H39 -123°; C1-C2-C14-C15 -40° | 0.00
2: C1-C2-N3-C4 20°; C8-C9-N10-O11 71°; C9-N10-O11-H39 -127°; C1-C2-C14-C15 41° | 4.89
3: C1-C2-N3-C4 -130°; C8-C9-N10-O11 69°; C9-N10-O11-H39 -127°; C1-C2-C14-C15 59° | 5.66